## Reaction enthalpies from bond strengths, calculated (isolated molecules, 298.15 K, bond dissociation enthalpies in kcal/mol, from a machine-learned potential, ±0.5 kcal/mol)

CCCC(C)CC(C)C + ClCl → CC(C)CC(C)CCCCl + Cl; broken C-H in CCCC(C)CC(C)C 101.2, Cl-Cl in ClCl 57.8; formed C-Cl in CC(C)CC(C)CCCCl 85.2, H-Cl in Cl 103.0; ΔH 159.0 - 188.2 = -29.2 kcal/mol

CCCC(C)CC(N)=O + F → NC(=O)CF + CCCCC; broken C-C in CCCC(C)CC(N)=O 84.7, F-H in F 136.3; formed C-F in NC(=O)CF 108.8, C-H in CCCCC 98.7; ΔH 221.0 - 207.5 = 13.5 kcal/mol

CCCC(C)CCC + CCl → CCCCC(C)CCC + Cl; broken C-H in CCCC(C)CCC 101.3, C-Cl in CCl 83.6; formed C-C in CCCCC(C)CCC 89.0, H-Cl in Cl 103.0; ΔH 184.9 - 192.0 = -7.1 kcal/mol

CCCC(C)CCO + F → CCCC(C)CF + CO; broken C-C in CCCC(C)CCO 85.7, F-H in F 136.3; formed C-F in CCCC(C)CF 113.4, C-H in CO 96.0; ΔH 222.0 - 209.4 = 12.6 kcal/mol

CCCC(C)CCl + O → CC(O)CCl + CCC; broken C-C in CCCC(C)CCl 86.6, O-H in O 118.6; formed C-O in CC(O)CCl 95.4, C-H in CCC 101.4; ΔH 205.2 - 196.8 = 8.4 kcal/mol

CCCC(C)CN(C)C + N → CCCC(C)N + CN(C)C; broken C-C in CCCC(C)CN(C)C 79.2, N-H in N 107.2; formed C-N in CCCC(C)N 85.9, C-H in CN(C)C 92.4; ΔH 186.4 - 178.3 = 8.1 kcal/mol

COCC(C)CC(C)=O + OO → COO + CC(=O)CC(C)CO; broken O-C in COCC(C)CC(C)=O 86.8, O-O in OO 50.1; formed O-O in COO 44.1, C-O in CC(=O)CC(C)CO 95.9; ΔH 136.9 - 140.0 = -3.1 kcal/mol

COCC(C)CC(C)C + S → COCC(C)S + CC(C)C; broken C-C in COCC(C)CC(C)C 88.4, S-H in S 90.9; formed C-S in COCC(C)S 75.4, C-H in CC(C)C 101.8; ΔH 179.3 - 177.2 = 2.1 kcal/mol